Computed bonds broken and formed (isolated molecules, 298.15 K, bond dissociation enthalpies in kcal/mol, machine-learned potential, ±0.5 kcal/mol)

C=CCC(C=C)OC=N + C -> C=CCC(C)OC=N + C=C
Broken: C-C in C=CCC(C=C)OC=N 98.9, C-H in C 104.7
Formed: C-C in C=CCC(C)OC=N 89.9, C-H in C=C 110.5
ΔH = 203.6 - 200.4 = 3.2 kcal/mol

C=CCOC=N + OO -> N=CO + C=CCOO
Broken: C-O in C=CCOC=N 98.6, O-O in OO 50.1
Formed: C-O in N=CO 108.2, O-O in C=CCOO 44.6
ΔH = 148.7 - 152.8 = -4.1 kcal/mol